Computed reaction enthalpies from bond strengths (gas phase, 298.15 K, bond dissociation enthalpies in kcal/mol, machine-learned potential, ±0.5 kcal/mol)

C=CCOCC=CC#N + water, O -> N#CC=CO + C=CCOC: ΔH 8.1 kcal/mol
  broken: C-C in C=CCOCC=CC#N 101.3, O-H in water, O 118.6
  formed: C-O in N#CC=CO 115.5, C-H in C=CCOC 96.3

NC(F)C(=O)OCF + hydrogen fluoride, F -> fluorine, FF + NCC(=O)OCF: ΔH 114.0 kcal/mol
  broken: F-C in NC(F)C(=O)OCF 95.8, F-H in hydrogen fluoride, F 136.3
  formed: F-F in fluorine, FF 38.3, C-H in NCC(=O)OCF 79.8